Conformers, calculated (gas phase, atoms numbered as in the SMILES, hydrogens last, ±0.4 kJ/mol)

CC[C@@H](O)/C=C\C(=O)[Si](C)(C)C

{"conformer": "1", "shape": "C1-C2-C3-O4 63°; C2-C3-O4-H19 -169°; C2-C3-C5-C6 167°; C5-C6-C7-O8 25°; C6-C7-Si9-C10 5°; hydrogen bond O4-H···O8 1.97 Å", "delta_e_kj_per_mol": 0.0}
{"conformer": "2", "shape": "C1-C2-C3-O4 174°; C2-C3-O4-H19 -169°; C2-C3-C5-C6 166°; C5-C6-C7-O8 25°; C6-C7-Si9-C10 52°; hydrogen bond O4-H···O8 2.01 Å", "delta_e_kj_per_mol": 1.3}
{"conformer": "3", "shape": "C1-C2-C3-O4 59°; C2-C3-O4-H19 67°; C2-C3-C5-C6 -88°; C5-C6-C7-O8 5°; C6-C7-Si9-C10 62°; hydrogen bond O4-H···O8 1.78 Å", "delta_e_kj_per_mol": 4.1}
{"conformer": "4", "shape": "C1-C2-C3-O4 -64°; C2-C3-O4-H19 79°; C2-C3-C5-C6 -103°; C5-C6-C7-O8 11°; C6-C7-Si9-C10 168°; hydrogen bond O4-H···O8 1.75 Å", "delta_e_kj_per_mol": 5.7}
{"conformer": "5", "shape": "C1-C2-C3-O4 172°; C2-C3-O4-H19 66°; C2-C3-C5-C6 -86°; C5-C6-C7-O8 3°; C6-C7-Si9-C10 -179°; hydrogen bond O4-H···O8 1.80 Å", "delta_e_kj_per_mol": 6.0}

CC[C@@H](O)/C=C\C(=O)c1ccc(C(F)(F)F)cc1

{"conformer": "1", "shape": "C1-C2-C3-O4 63°; C2-C3-O4-H25 -170°; C2-C3-C5-C6 162°; C5-C6-C7-O8 28°; C6-C7-C9-C10 18°; hydrogen bond O4-H···O8 2.03 Å", "delta_e_kj_per_mol": 0.0}
{"conformer": "2", "shape": "C1-C2-C3-O4 63°; C2-C3-O4-H25 -169°; C2-C3-C5-C6 163°; C5-C6-C7-O8 26°; C6-C7-C9-C10 16°; hydrogen bond O4-H···O8 2.02 Å", "delta_e_kj_per_mol": 0.1}
{"conformer": "3", "shape": "C1-C2-C3-O4 63°; C2-C3-O4-H25 -170°; C2-C3-C5-C6 162°; C5-C6-C7-O8 28°; C6-C7-C9-C10 16°; hydrogen bond O4-H···O8 2.03 Å", "delta_e_kj_per_mol": 0.2}
{"conformer": "4", "shape": "C1-C2-C3-O4 175°; C2-C3-O4-H25 -170°; C2-C3-C5-C6 162°; C5-C6-C7-O8 27°; C6-C7-C9-C10 -164°; hydrogen bond O4-H···O8 2.04 Å", "delta_e_kj_per_mol": 0.9}
{"conformer": "5", "shape": "C1-C2-C3-O4 -55°; C2-C3-O4-H25 -168°; C2-C3-C5-C6 165°; C5-C6-C7-O8 25°; C6-C7-C9-C10 17°; hydrogen bond O4-H···O8 1.97 Å", "delta_e_kj_per_mol": 3.4}

CC[C@@H](O)/C=C/C(=O)c1ccc(OC)cc1

{"conformer": "1", "shape": "C1-C2-C3-O4 61°; C2-C3-O4-H23 -62°; C2-C3-C5-C6 -122°; C5-C6-C7-O8 -8°; C6-C7-C9-C10 -11°", "delta_e_kj_per_mol": 0.0}
{"conformer": "2", "shape": "C1-C2-C3-O4 -62°; C2-C3-O4-H23 -173°; C2-C3-C5-C6 -114°; C5-C6-C7-O8 -6°; C6-C7-C9-C10 172°", "delta_e_kj_per_mol": 0.2}
{"conformer": "3", "shape": "C1-C2-C3-O4 177°; C2-C3-O4-H23 -177°; C2-C3-C5-C6 -105°; C5-C6-C7-O8 14°; C6-C7-C9-C10 -169°", "delta_e_kj_per_mol": 0.4}
{"conformer": "4", "shape": "C1-C2-C3-O4 173°; C2-C3-O4-H23 174°; C2-C3-C5-C6 116°; C5-C6-C7-O8 -12°; C6-C7-C9-C10 168°", "delta_e_kj_per_mol": 0.6}
{"conformer": "5", "shape": "C1-C2-C3-O4 173°; C2-C3-O4-H23 177°; C2-C3-C5-C6 123°; C5-C6-C7-O8 -147°; C6-C7-C9-C10 -154°", "delta_e_kj_per_mol": 2.9}

CC[C@@H](O)/C=C\C(=O)c1ccc(OC)cc1

{"conformer": "1", "shape": "C1-C2-C3-O4 63°; C2-C3-O4-H23 -171°; C2-C3-C5-C6 164°; C5-C6-C7-O8 27°; C6-C7-C9-C10 -167°; hydrogen bond O4-H···O8 1.98 Å", "delta_e_kj_per_mol": 0.0}
{"conformer": "2", "shape": "C1-C2-C3-O4 63°; C2-C3-O4-H23 -171°; C2-C3-C5-C6 162°; C5-C6-C7-O8 30°; C6-C7-C9-C10 -167°; hydrogen bond O4-H···O8 1.99 Å", "delta_e_kj_per_mol": 0.0}
{"conformer": "3", "shape": "C1-C2-C3-O4 175°; C2-C3-O4-H23 -170°; C2-C3-C5-C6 161°; C5-C6-C7-O8 30°; C6-C7-C9-C10 -168°; hydrogen bond O4-H···O8 2.02 Å", "delta_e_kj_per_mol": 0.9}
{"conformer": "4", "shape": "C1-C2-C3-O4 -55°; C2-C3-O4-H23 -170°; C2-C3-C5-C6 165°; C5-C6-C7-O8 26°; C6-C7-C9-C10 14°; hydrogen bond O4-H···O8 1.95 Å", "delta_e_kj_per_mol": 3.4}
{"conformer": "5", "shape": "C1-C2-C3-O4 59°; C2-C3-O4-H23 68°; C2-C3-C5-C6 -100°; C5-C6-C7-O8 24°; C6-C7-C9-C10 -165°; hydrogen bond O4-H···O8 1.81 Å", "delta_e_kj_per_mol": 6.0}